Bond strengths, calculated (gas phase, 298.15 K, machine-learned potential, ±1.9 kJ/mol):

SC1CCCC(S)O1

| bond | radicals formed | bond dissociation enthalpy (kJ/mol) |
| --- | --- | --- |
| C-S | [SH] + SC1CCC[CH]O1 | 305 |
| S-H | [S]C1CCCC(S)O1 + [H] | 363 |
| C-H | S[C]1CCCC(S)O1 + [H] | 390 |
| C-H | SC1C[CH]CC(S)O1 + [H] | 414 |
| C-H | SC1[CH]CCC(S)O1 + [H] | 416 |

BrC1CCOC1

| bond | radicals formed | bond dissociation enthalpy (kJ/mol) |
| --- | --- | --- |
| C-Br | [Br] + [CH]1CCOC1 | 288 |
| C-H | BrC1[CH]OCC1 + [H] | 367 |
| C-H | BrC1C[CH]OC1 + [H] | 395 |
| C-H | BrC1[CH]COC1 + [H] | 401 |
| C-H | Br[C]1CCOC1 + [H] | 408 |

BrC1COC(Br)C1

| bond | radicals formed | bond dissociation enthalpy (kJ/mol) |
| --- | --- | --- |
| C-Br | [Br] + BrC1C[CH]CO1 | 283 |
| C-Br | BrC1C[CH]OC1 + [Br] | 287 |
| C-H | BrC1[CH]OC(Br)C1 + [H] | 388 |
| C-H | BrC1[CH]C(Br)OC1 + [H] | 392 |
| C-H | Br[C]1CC(Br)CO1 + [H] | 406 |
| C-H | Br[C]1COC(Br)C1 + [H] | 407 |

C#CC1CC(Br)CO1

| bond | radicals formed | bond dissociation enthalpy (kJ/mol) |
| --- | --- | --- |
| C-Br | C#CC1C[CH]CO1 + [Br] | 286 |
| C-H | C#C[C]1CC(Br)CO1 + [H] | 348 |
| C-H | C#CC1CC(Br)[CH]O1 + [H] | 378 |
| C-H | C#CC1[CH]C(Br)CO1 + [H] | 405 |
| C-H | C#CC1C[C](Br)CO1 + [H] | 406 |
| C-C | [C]#C + BrC1C[CH]OC1 | 494 |
| C-H | [C]#CC1CC(Br)CO1 + [H] | 557 |